Electron affinities of radicals, calculated (isolated molecules, 298.15 K, ±0.02 eV)

radical	anion	electron affinity (eV)
[C]#CC1CCN(C(C)(C)C)C1	[C-]#CC1CCN(C(C)(C)C)C1	2.943